**Electron affinities of radicals, computed (gas phase, 298.15 K, from a machine-learned potential, ±2 kJ/mol)**

| radical | anion | electron affinity (kJ/mol) |
| --- | --- | --- |
| [C]#CC1=CC(C(=O)O)C1 | [C-]#CC1=CC(C(=O)O)C1 | 345.2 |
| C#CC1=C[C](C(=O)O)C1 | C#CC1=C[C-](C(=O)O)C1 | 181.0 |
| C#CC1=CC(C([O])=O)C1 | C#CC1=CC(C(=O)[O-])C1 | 348.8 |